Conformers (computed, isolated molecules, atoms numbered as in the SMILES, hydrogens last, from a machine-learned potential, ±0.1 kcal/mol):

CCCOC(=O)[C@H](N)N(C)C

| conformer | shape | ΔE (kcal/mol) |
| --- | --- | --- |
| 1 | C1-C2-C3-O4 -64°; C2-C3-O4-C5 180°; C3-O4-C5-O6 0°; O4-C5-C7-N8 -149°; C5-C7-N8-H20 -161° | 0.00 |
| 2 | C1-C2-C3-O4 63°; C2-C3-O4-C5 -180°; C3-O4-C5-O6 0°; O4-C5-C7-N8 -151°; C5-C7-N8-H20 -160° | 0.21 |
| 3 | C1-C2-C3-O4 179°; C2-C3-O4-C5 179°; C3-O4-C5-O6 0°; O4-C5-C7-N8 -150°; C5-C7-N8-H20 -40° | 0.35 |
| 4 | C1-C2-C3-O4 -64°; C2-C3-O4-C5 173°; C3-O4-C5-O6 1°; O4-C5-C7-N8 32°; C5-C7-N8-H20 -51° | 1.12 |
| 5 | C1-C2-C3-O4 -64°; C2-C3-O4-C5 171°; C3-O4-C5-O6 2°; O4-C5-C7-N8 -146°; C5-C7-N8-H20 -171° | 1.25 |

CCCOC(=O)[C@H](N)OC(C)=O

| conformer | shape | ΔE (kcal/mol) |
| --- | --- | --- |
| 1 | C1-C2-C3-O4 -67°; C2-C3-O4-C5 106°; C3-O4-C5-O6 -1°; O4-C5-C7-N8 -95°; C5-C7-N8-H21 177° | 0.00 |
| 2 | C1-C2-C3-O4 65°; C2-C3-O4-C5 -177°; C3-O4-C5-O6 2°; O4-C5-C7-N8 -98°; C5-C7-N8-H21 -61° | 0.12 |
| 3 | C1-C2-C3-O4 -57°; C2-C3-O4-C5 -81°; C3-O4-C5-O6 -2°; O4-C5-C7-N8 -96°; C5-C7-N8-H21 -62° | 0.20 |
| 4 | C1-C2-C3-O4 -177°; C2-C3-O4-C5 -83°; C3-O4-C5-O6 0°; O4-C5-C7-N8 -98°; C5-C7-N8-H21 177° | 0.34 |

CCCOC(=O)[C@H](N)S

| conformer | shape | ΔE (kcal/mol) |
| --- | --- | --- |
| 1 | C1-C2-C3-O4 63°; C2-C3-O4-C5 -175°; C3-O4-C5-O6 2°; O4-C5-C7-N8 -140°; C5-C7-N8-H18 -167° | 0.00 |
| 2 | C1-C2-C3-O4 -64°; C2-C3-O4-C5 175°; C3-O4-C5-O6 3°; O4-C5-C7-N8 -158°; C5-C7-N8-H18 -44° | 0.99 |
| 3 | C1-C2-C3-O4 -178°; C2-C3-O4-C5 -85°; C3-O4-C5-O6 2°; O4-C5-C7-N8 -157°; C5-C7-N8-H18 -44° | 1.16 |
| 4 | C1-C2-C3-O4 179°; C2-C3-O4-C5 178°; C3-O4-C5-O6 -2°; O4-C5-C7-N8 32°; C5-C7-N8-H18 -176° | 1.99 |
| 5 | C1-C2-C3-O4 -64°; C2-C3-O4-C5 175°; C3-O4-C5-O6 2°; O4-C5-C7-N8 -176°; C5-C7-N8-H18 -52° | 2.28 |